**Computed reaction enthalpies from bond strengths (gas phase, 298.15 K, bond dissociation enthalpies in kcal/mol, ±0.5 kcal/mol)**

C=CC(C)CC(C)C + Br (hydrogen bromide) -> C=CBr + CCCC(C)C
Broken: C-C in C=CC(C)CC(C)C 98.9, Br-H in Br (hydrogen bromide) 87.2
Formed: C-Br in C=CBr 79.8, C-H in CCCC(C)C 98.2
ΔH = 186.1 - 178.0 = 8.1 kcal/mol

C=CC(C)CC1CC1 + CCl (chloromethane) -> CCC1CC1 (ethylcyclopropane) + C=CC(C)Cl
Broken: C-C in C=CC(C)CC1CC1 71.0, C-Cl in CCl (chloromethane) 83.6
Formed: C-C in CCC1CC1 (ethylcyclopropane) 86.7, C-Cl in C=CC(C)Cl 70.1
ΔH = 154.6 - 156.8 = -2.2 kcal/mol